# Enthalpies of homolysis, computed (gas phase, 298.15 K, from a machine-learned potential, ±0.02 eV)

## NC(=O)COc1cccc(Cl)c1

| bond | radicals formed | enthalpy of homolysis (eV) |
| --- | --- | --- |
| C-O | [CH2]C(N)=O + [O]c1cccc(Cl)c1 | 2.790 |
| C-C | N[C]=O + [CH2]Oc1cccc(Cl)c1 | 3.698 |
| C-H | NC(=O)[CH]Oc1cccc(Cl)c1 + [H] (hydrogen atom) | 3.949 |
| C-Cl | NC(=O)COc1c[c]ccc1 + [Cl] (chlorine atom) | 4.189 |
| C-O | NC(=O)C[O] + Clc1c[c]ccc1 | 4.368 |
| C-N | [NH2] (amino radical) + O=[C]COc1cccc(Cl)c1 | 4.406 |
| C-H | NC(=O)COc1c[c]cc(Cl)c1 + [H] (hydrogen atom) | 4.898 |
| C-H | NC(=O)COc1[c]ccc(Cl)c1 + [H] (hydrogen atom) | 4.928 |
| C-H | NC(=O)COc1[c]c(Cl)ccc1 + [H] (hydrogen atom) | 4.979 |
| N-H | [NH]C(=O)COc1cccc(Cl)c1 + [H] (hydrogen atom) | 5.009 |
| C-H | NC(=O)COc1cc[c]c(Cl)c1 + [H] (hydrogen atom) | 5.010 |

## NC(=O)COc1cccc(N)c1

| bond | radicals formed | enthalpy of homolysis (eV) |
| --- | --- | --- |
| C-O | [CH2]C(N)=O + Nc1cccc([O])c1 | 2.742 |
| C-C | N[C]=O + [CH2]Oc1cccc(N)c1 | 3.708 |
| C-H | NC(=O)[CH]Oc1cccc(N)c1 + [H] (hydrogen atom) | 3.925 |
| N-H | [NH]c1cccc(OCC(N)=O)c1 + [H] (hydrogen atom) | 3.955 |
| C-O | NC(=O)C[O] + Nc1c[c]ccc1 | 4.386 |
| C-N | [NH2] (amino radical) + Nc1cccc(OC[C]=O)c1 | 4.418 |
| C-N | NC(=O)COc1c[c]ccc1 + [NH2] (amino radical) | 4.533 |
| C-H | NC(=O)COc1c[c]cc(N)c1 + [H] (hydrogen atom) | 4.883 |
| C-H | NC(=O)COc1[c]c(N)ccc1 + [H] (hydrogen atom) | 4.934 |
| C-H | NC(=O)COc1[c]ccc(N)c1 + [H] (hydrogen atom) | 4.945 |
| C-H | NC(=O)COc1cc[c]c(N)c1 + [H] (hydrogen atom) | 4.956 |
| N-H | [NH]C(=O)COc1cccc(N)c1 + [H] (hydrogen atom) | 5.014 |

## NC(=O)c1cccc(OCBr)c1

| bond | radicals formed | enthalpy of homolysis (eV) |
| --- | --- | --- |
| C-O | NC(=O)c1cccc([O])c1 + [CH2]Br | 2.903 |
| C-Br | [CH2]Oc1cccc(C(N)=O)c1 + [Br] (bromine atom) | 2.967 |
| C-H | NC(=O)c1cccc(O[CH]Br)c1 + [H] (hydrogen atom) | 4.218 |
| C-N | [NH2] (amino radical) + O=[C]c1cccc(OCBr)c1 | 4.271 |
| C-O | NC(=O)c1c[c]ccc1 + [O]CBr | 4.360 |
| C-C | N[C]=O + BrCOc1c[c]ccc1 | 4.370 |
| N-H | [NH]C(=O)c1cccc(OCBr)c1 + [H] (hydrogen atom) | 4.799 |
| C-H | NC(=O)c1[c]c(OCBr)ccc1 + [H] (hydrogen atom) | 4.806 |
| C-H | NC(=O)c1[c]ccc(OCBr)c1 + [H] (hydrogen atom) | 4.859 |
| C-H | NC(=O)c1c[c]cc(OCBr)c1 + [H] (hydrogen atom) | 4.905 |
| C-H | NC(=O)c1cc[c]c(OCBr)c1 + [H] (hydrogen atom) | 4.927 |

## NC(=O)c1cccc(OCC(=O)O)c1

| bond | radicals formed | enthalpy of homolysis (eV) |
| --- | --- | --- |
| C-O | NC(=O)c1cccc([O])c1 + [CH2]C(=O)O | 2.620 |
| C-C | [CH2]Oc1cccc(C(N)=O)c1 + O=[C]O | 3.793 |
| C-H | NC(=O)c1cccc(O[CH]C(=O)O)c1 + [H] (hydrogen atom) | 3.901 |
| C-N | [NH2] (amino radical) + O=[C]c1cccc(OCC(=O)O)c1 | 4.261 |
| C-C | N[C]=O + O=C(O)COc1c[c]ccc1 | 4.387 |
| C-O | NC(=O)c1c[c]ccc1 + [O]CC(=O)O | 4.441 |
| C-O | NC(=O)c1cccc(OC[C]=O)c1 + [OH] (hydroxyl radical) | 4.718 |
| N-H | [NH]C(=O)c1cccc(OCC(=O)O)c1 + [H] (hydrogen atom) | 4.793 |
| O-H | NC(=O)c1cccc(OCC([O])=O)c1 + [H] (hydrogen atom) | 4.809 |
| C-H | NC(=O)c1[c]c(OCC(=O)O)ccc1 + [H] (hydrogen atom) | 4.844 |
| C-H | NC(=O)c1[c]ccc(OCC(=O)O)c1 + [H] (hydrogen atom) | 4.847 |
| C-H | NC(=O)c1c[c]cc(OCC(=O)O)c1 + [H] (hydrogen atom) | 4.891 |
| C-H | NC(=O)c1cc[c]c(OCC(=O)O)c1 + [H] (hydrogen atom) | 4.905 |

## NC(=O)c1cccc(OCF)c1

| bond | radicals formed | enthalpy of homolysis (eV) |
| --- | --- | --- |
| C-O | NC(=O)c1cccc([O])c1 + [CH2]F | 3.218 |
| C-N | [NH2] (amino radical) + O=[C]c1cccc(OCF)c1 | 4.266 |
| C-O | NC(=O)c1c[c]ccc1 + [O]CF | 4.283 |
| C-H | NC(=O)c1cccc(O[CH]F)c1 + [H] (hydrogen atom) | 4.346 |
| C-C | N[C]=O + FCOc1c[c]ccc1 | 4.361 |
| N-H | [NH]C(=O)c1cccc(OCF)c1 + [H] (hydrogen atom) | 4.803 |
| C-H | NC(=O)c1[c]c(OCF)ccc1 + [H] (hydrogen atom) | 4.854 |
| C-H | NC(=O)c1[c]ccc(OCF)c1 + [H] (hydrogen atom) | 4.857 |
| C-H | NC(=O)c1c[c]cc(OCF)c1 + [H] (hydrogen atom) | 4.903 |
| C-H | NC(=O)c1cc[c]c(OCF)c1 + [H] (hydrogen atom) | 4.941 |
| C-F | [CH2]Oc1cccc(C(N)=O)c1 + [F] (fluorine atom) | 5.004 |

## NC(=O)c1cccc(OCS)c1

| bond | radicals formed | enthalpy of homolysis (eV) |
| --- | --- | --- |
| C-O | NC(=O)c1cccc([O])c1 + [CH2]S | 2.659 |
| C-S | [CH2]Oc1cccc(C(N)=O)c1 + [SH] (sulfanyl radical) | 3.156 |
| S-H | NC(=O)c1cccc(OC[S])c1 + [H] (hydrogen atom) | 3.783 |
| C-H | NC(=O)c1cccc(O[CH]S)c1 + [H] (hydrogen atom) | 4.121 |
| C-N | [NH2] (amino radical) + O=[C]c1cccc(OCS)c1 | 4.274 |
| C-C | N[C]=O + SCOc1c[c]ccc1 | 4.389 |
| C-O | NC(=O)c1c[c]ccc1 + [O]CS | 4.395 |
| C-H | NC(=O)c1[c]c(OCS)ccc1 + [H] (hydrogen atom) | 4.805 |
| N-H | [NH]C(=O)c1cccc(OCS)c1 + [H] (hydrogen atom) | 4.809 |
| C-H | NC(=O)c1[c]ccc(OCS)c1 + [H] (hydrogen atom) | 4.858 |
| C-H | NC(=O)c1c[c]cc(OCS)c1 + [H] (hydrogen atom) | 4.898 |
| C-H | NC(=O)c1cc[c]c(OCS)c1 + [H] (hydrogen atom) | 4.991 |